Effects of one substituent, calculated (gas phase, 298.15 K, ±2 kJ/mol)

Bond dissociation enthalpy

substituent: molecule; product; bond dissociation enthalpy (kJ/mol)
trimethylsilyl: CP(C)c1cccc([Si](C)(C)C)c1; CP(C)c1cc[c]c([Si](C)(C)C)c1 + [H]; 463
vinyl: C=Cc1cccc(P(C)C)c1; C=Cc1[c]ccc(P(C)C)c1 + [H]; 469
methyl: Cc1cccc(P(C)C)c1; Cc1[c]ccc(P(C)C)c1 + [H]; 470
ethyl: CCc1cccc(P(C)C)c1; CCc1[c]ccc(P(C)C)c1 + [H]; 471
H: dimethylphosphinobenzene (CP(C)c1ccccc1); CP(C)c1cc[c]cc1 + [H]; 471
allyl: C=CCc1cccc(P(C)C)c1; C=CCc1[c]ccc(P(C)C)c1 + [H]; 472
ethynyl: C#Cc1cccc(P(C)C)c1; C#Cc1[c]ccc(P(C)C)c1 + [H]; 477

carboxymethyl: Cc1cccc(CCC(=O)O)c1; Cc1cc[c]c(CCC(=O)O)c1 + [H]; 471
benzyl: Cc1cccc(CCc2ccccc2)c1; Cc1cc[c]c(CCc2ccccc2)c1 + [H]; 472
allyl: C=CCCc1cccc(C)c1; C=CCCc1[c]ccc(C)c1 + [H]; 472
H: Cc1cccc(C)c1; Cc1[c]ccc(C)c1 + [H]; 472
phenyl: Cc1cccc(Cc2ccccc2)c1; Cc1cc[c]c(Cc2ccccc2)c1 + [H]; 472
phenoxy: Cc1cccc(COc2ccccc2)c1; Cc1cc[c]c(COc2ccccc2)c1 + [H]; 472
propargyl: C#CCCc1cccc(C)c1; C#CCCc1[c]ccc(C)c1 + [H]; 472
silyl: Cc1cccc(C[SiH3])c1; Cc1cc[c]c(C[SiH3])c1 + [H]; 473
methoxy: COCc1cccc(C)c1; COCc1[c]ccc(C)c1 + [H]; 473
vinyl: C=CCc1cccc(C)c1; C=CCc1[c]ccc(C)c1 + [H]; 473
fluoromethyl: Cc1cccc(CCF)c1; Cc1cc[c]c(CCF)c1 + [H]; 473
hydroxy: Cc1cccc(CO)c1; Cc1cc[c]c(CO)c1 + [H]; 473
chloro: Cc1cccc(CCl)c1; Cc1cc[c]c(CCl)c1 + [H]; 475

Proton affinity

substituent: molecule; product; proton affinity (kJ/mol)
cyano: N#CN1CCN(Cl)CC1; N#C[NH+]1CCN(Cl)CC1; 790
trifluoromethyl: FC(F)(F)N1CCN(Cl)CC1; FC(F)(F)[NH+]1CCN(Cl)CC1; 836
fluoro: FN1CCN(Cl)CC1; F[NH+]1CCN(Cl)CC1; 850
ethynyl: C#CN1CCN(Cl)CC1; C#C[NH+]1CCN(Cl)CC1; 858
bromo: ClN1CCN(Br)CC1; ClN1CC[NH+](Br)CC1; 879
mercapto: SN1CCN(Cl)CC1; S[NH+]1CCN(Cl)CC1; 880
hydroxy: ON1CCN(Cl)CC1; O[NH+]1CCN(Cl)CC1; 882
methylthio: CSN1CCN(Cl)CC1; CS[NH+]1CCN(Cl)CC1; 900
vinyl: C=CN1CCN(Cl)CC1; C=C[NH+]1CCN(Cl)CC1; 907
amino: NN1CCN(Cl)CC1; N[NH+]1CCN(Cl)CC1; 912
H: ClN1CCNCC1; ClN1CC[NH2+]CC1; 917
acetamido: CC(=O)NN1CCN(Cl)CC1; CC(=O)N[NH+]1CCN(Cl)CC1; 918
hydroxymethyl: OCN1CCN(Cl)CC1; OC[NH+]1CCN(Cl)CC1; 921
phenyl: ClN1CCN(c2ccccc2)CC1; ClN1CC[NH+](c2ccccc2)CC1; 933
methyl: CN1CCN(Cl)CC1; C[NH+]1CCN(Cl)CC1; 935
cyclopropyl: ClN1CCN(C2CC2)CC1; ClN1CC[NH+](C2CC2)CC1; 935
ethyl: CCN1CCN(Cl)CC1; CC[NH+]1CCN(Cl)CC1; 945
aminomethyl: NCN1CCN(Cl)CC1; NC[NH+]1CCN(Cl)CC1; 952
benzyl: ClN1CCN(Cc2ccccc2)CC1; ClN1CC[NH+](Cc2ccccc2)CC1; 953
isopropyl: CC(C)N1CCN(Cl)CC1; CC(C)[NH+]1CCN(Cl)CC1; 955